Effects of one substituent (computed, gas phase, 298.15 K, machine-learned potential, ±2 kJ/mol)

**Bond dissociation enthalpy**

{"substituent": "dimethylamino", "molecule": "CN(C)c1ccc2ccc(C3CC3)cc2n1", "product": "CN(C)c1ccc2ccc(C3CC3)[c]c2n1 + [H]", "bond_dissociation_enthalpy_kj_per_mol": 478}
{"substituent": "cyclopropyl", "molecule": "c1cc2ccc(C3CC3)nc2cc1C1CC1", "product": "[c]1c(C2CC2)ccc2ccc(C3CC3)nc12 + [H]", "bond_dissociation_enthalpy_kj_per_mol": 478}
{"substituent": "aminomethyl", "molecule": "NCc1ccc2ccc(C3CC3)cc2n1", "product": "NCc1ccc2ccc(C3CC3)[c]c2n1 + [H]", "bond_dissociation_enthalpy_kj_per_mol": 479}
{"substituent": "amino", "molecule": "Nc1ccc2ccc(C3CC3)cc2n1", "product": "Nc1ccc2ccc(C3CC3)[c]c2n1 + [H]", "bond_dissociation_enthalpy_kj_per_mol": 479}
{"substituent": "methoxy", "molecule": "COc1ccc2ccc(C3CC3)cc2n1", "product": "COc1ccc2ccc(C3CC3)[c]c2n1 + [H]", "bond_dissociation_enthalpy_kj_per_mol": 479}
{"substituent": "hydroxymethyl", "molecule": "OCc1ccc2ccc(C3CC3)cc2n1", "product": "OCc1ccc2ccc(C3CC3)[c]c2n1 + [H]", "bond_dissociation_enthalpy_kj_per_mol": 479}
{"substituent": "methylthio", "molecule": "CSc1ccc2ccc(C3CC3)cc2n1", "product": "CSc1ccc2ccc(C3CC3)[c]c2n1 + [H]", "bond_dissociation_enthalpy_kj_per_mol": 479}
{"substituent": "acetamido", "molecule": "CC(=O)Nc1ccc2ccc(C3CC3)cc2n1", "product": "CC(=O)Nc1ccc2ccc(C3CC3)[c]c2n1 + [H]", "bond_dissociation_enthalpy_kj_per_mol": 479}
{"substituent": "hydroxy", "molecule": "Oc1ccc2ccc(C3CC3)cc2n1", "product": "Oc1ccc2ccc(C3CC3)[c]c2n1 + [H]", "bond_dissociation_enthalpy_kj_per_mol": 479}
{"substituent": "isopropyl", "molecule": "CC(C)c1ccc2ccc(C3CC3)cc2n1", "product": "CC(C)c1ccc2ccc(C3CC3)[c]c2n1 + [H]", "bond_dissociation_enthalpy_kj_per_mol": 479}
{"substituent": "tert-butyl", "molecule": "CC(C)(C)c1ccc2ccc(C3CC3)cc2n1", "product": "CC(C)(C)c1ccc2ccc(C3CC3)[c]c2n1 + [H]", "bond_dissociation_enthalpy_kj_per_mol": 479}
{"substituent": "carbamoyl", "molecule": "NC(=O)c1ccc2ccc(C3CC3)cc2n1", "product": "NC(=O)c1ccc2ccc(C3CC3)[c]c2n1 + [H]", "bond_dissociation_enthalpy_kj_per_mol": 479}
{"substituent": "methyl", "molecule": "Cc1ccc2ccc(C3CC3)cc2n1", "product": "Cc1ccc2ccc(C3CC3)[c]c2n1 + [H]", "bond_dissociation_enthalpy_kj_per_mol": 479}
{"substituent": "ethyl", "molecule": "CCc1ccc2ccc(C3CC3)cc2n1", "product": "CCc1ccc2ccc(C3CC3)[c]c2n1 + [H]", "bond_dissociation_enthalpy_kj_per_mol": 479}
{"substituent": "vinyl", "molecule": "C=Cc1ccc2ccc(C3CC3)cc2n1", "product": "C=Cc1ccc2ccc(C3CC3)[c]c2n1 + [H]", "bond_dissociation_enthalpy_kj_per_mol": 480}
{"substituent": "H", "molecule": "c1cnc2cc(C3CC3)ccc2c1", "product": "[c]1c(C2CC2)ccc2cccnc12 + [H]", "bond_dissociation_enthalpy_kj_per_mol": 480}
{"substituent": "mercapto", "molecule": "Sc1ccc2ccc(C3CC3)cc2n1", "product": "Sc1ccc2ccc(C3CC3)[c]c2n1 + [H]", "bond_dissociation_enthalpy_kj_per_mol": 480}
{"substituent": "methylsulfonyl", "molecule": "CS(=O)(=O)c1ccc2ccc(C3CC3)cc2n1", "product": "CS(=O)(=O)c1ccc2ccc(C3CC3)[c]c2n1 + [H]", "bond_dissociation_enthalpy_kj_per_mol": 480}
{"substituent": "acetyl", "molecule": "CC(=O)c1ccc2ccc(C3CC3)cc2n1", "product": "CC(=O)c1ccc2ccc(C3CC3)[c]c2n1 + [H]", "bond_dissociation_enthalpy_kj_per_mol": 480}
{"substituent": "fluoro", "molecule": "Fc1ccc2ccc(C3CC3)cc2n1", "product": "Fc1ccc2ccc(C3CC3)[c]c2n1 + [H]", "bond_dissociation_enthalpy_kj_per_mol": 480}
{"substituent": "chloro", "molecule": "Clc1ccc2ccc(C3CC3)cc2n1", "product": "Clc1ccc2ccc(C3CC3)[c]c2n1 + [H]", "bond_dissociation_enthalpy_kj_per_mol": 480}
{"substituent": "acetoxy", "molecule": "CC(=O)Oc1ccc2ccc(C3CC3)cc2n1", "product": "CC(=O)Oc1ccc2ccc(C3CC3)[c]c2n1 + [H]", "bond_dissociation_enthalpy_kj_per_mol": 480}
{"substituent": "bromo", "molecule": "Brc1ccc2ccc(C3CC3)cc2n1", "product": "Brc1ccc2ccc(C3CC3)[c]c2n1 + [H]", "bond_dissociation_enthalpy_kj_per_mol": 480}
{"substituent": "carboxy", "molecule": "O=C(O)c1ccc2ccc(C3CC3)cc2n1", "product": "O=C(O)c1ccc2ccc(C3CC3)[c]c2n1 + [H]", "bond_dissociation_enthalpy_kj_per_mol": 480}
{"substituent": "ethynyl", "molecule": "C#Cc1ccc2ccc(C3CC3)cc2n1", "product": "C#Cc1ccc2ccc(C3CC3)[c]c2n1 + [H]", "bond_dissociation_enthalpy_kj_per_mol": 480}
{"substituent": "formyl", "molecule": "O=Cc1ccc2ccc(C3CC3)cc2n1", "product": "O=Cc1ccc2ccc(C3CC3)[c]c2n1 + [H]", "bond_dissociation_enthalpy_kj_per_mol": 480}
{"substituent": "methoxycarbonyl", "molecule": "COC(=O)c1ccc2ccc(C3CC3)cc2n1", "product": "COC(=O)c1ccc2ccc(C3CC3)[c]c2n1 + [H]", "bond_dissociation_enthalpy_kj_per_mol": 481}
{"substituent": "trifluoromethyl", "molecule": "FC(F)(F)c1ccc2ccc(C3CC3)cc2n1", "product": "FC(F)(F)c1ccc2ccc(C3CC3)[c]c2n1 + [H]", "bond_dissociation_enthalpy_kj_per_mol": 481}
{"substituent": "cyano", "molecule": "N#Cc1ccc2ccc(C3CC3)cc2n1", "product": "N#Cc1ccc2ccc(C3CC3)[c]c2n1 + [H]", "bond_dissociation_enthalpy_kj_per_mol": 482}
{"substituent": "nitro", "molecule": "O=[N+]([O-])c1ccc2ccc(C3CC3)cc2n1", "product": "O=[N+]([O-])c1ccc2ccc(C3CC3)[c]c2n1 + [H]", "bond_dissociation_enthalpy_kj_per_mol": 482}

{"substituent": "H", "molecule": "CS(=O)(=O)c1ccncc1", "product": "CS(=O)(=O)c1[c]cncc1 + [H]", "bond_dissociation_enthalpy_kj_per_mol": 480}
{"substituent": "isopropyl", "molecule": "CC(C)c1cc(S(C)(=O)=O)ccn1", "product": "CC(C)c1cc(S(C)(=O)=O)[c]cn1 + [H]", "bond_dissociation_enthalpy_kj_per_mol": 482}
{"substituent": "ethyl", "molecule": "CCc1cc(S(C)(=O)=O)ccn1", "product": "CCc1cc(S(C)(=O)=O)[c]cn1 + [H]", "bond_dissociation_enthalpy_kj_per_mol": 482}
{"substituent": "tert-butyl", "molecule": "CC(C)(C)c1cc(S(C)(=O)=O)ccn1", "product": "CC(C)(C)c1cc(S(C)(=O)=O)[c]cn1 + [H]", "bond_dissociation_enthalpy_kj_per_mol": 482}
{"substituent": "benzyl", "molecule": "CS(=O)(=O)c1ccnc(Cc2ccccc2)c1", "product": "CS(=O)(=O)c1[c]cnc(Cc2ccccc2)c1 + [H]", "bond_dissociation_enthalpy_kj_per_mol": 482}
{"substituent": "vinyl", "molecule": "C=Cc1cc(S(C)(=O)=O)ccn1", "product": "C=Cc1cc(S(C)(=O)=O)[c]cn1 + [H]", "bond_dissociation_enthalpy_kj_per_mol": 483}
{"substituent": "ethynyl", "molecule": "C#Cc1cc(S(C)(=O)=O)ccn1", "product": "C#Cc1cc(S(C)(=O)=O)[c]cn1 + [H]", "bond_dissociation_enthalpy_kj_per_mol": 483}
{"substituent": "phenyl", "molecule": "CS(=O)(=O)c1ccnc(-c2ccccc2)c1", "product": "CS(=O)(=O)c1[c]cnc(-c2ccccc2)c1 + [H]", "bond_dissociation_enthalpy_kj_per_mol": 483}
{"substituent": "methoxycarbonyl", "molecule": "COC(=O)c1cc(S(C)(=O)=O)ccn1", "product": "COC(=O)c1cc(S(C)(=O)=O)[c]cn1 + [H]", "bond_dissociation_enthalpy_kj_per_mol": 483}
{"substituent": "cyclopropyl", "molecule": "CS(=O)(=O)c1ccnc(C2CC2)c1", "product": "CS(=O)(=O)c1[c]cnc(C2CC2)c1 + [H]", "bond_dissociation_enthalpy_kj_per_mol": 483}
{"substituent": "formyl", "molecule": "CS(=O)(=O)c1ccnc(C=O)c1", "product": "CS(=O)(=O)c1[c]cnc(C=O)c1 + [H]", "bond_dissociation_enthalpy_kj_per_mol": 483}
{"substituent": "aminomethyl", "molecule": "CS(=O)(=O)c1ccnc(CN)c1", "product": "CS(=O)(=O)c1[c]cnc(CN)c1 + [H]", "bond_dissociation_enthalpy_kj_per_mol": 483}
{"substituent": "acetyl", "molecule": "CC(=O)c1cc(S(C)(=O)=O)ccn1", "product": "CC(=O)c1cc(S(C)(=O)=O)[c]cn1 + [H]", "bond_dissociation_enthalpy_kj_per_mol": 483}
{"substituent": "cyano", "molecule": "CS(=O)(=O)c1ccnc(C#N)c1", "product": "CS(=O)(=O)c1[c]cnc(C#N)c1 + [H]", "bond_dissociation_enthalpy_kj_per_mol": 483}
{"substituent": "trifluoromethyl", "molecule": "CS(=O)(=O)c1ccnc(C(F)(F)F)c1", "product": "CS(=O)(=O)c1[c]cnc(C(F)(F)F)c1 + [H]", "bond_dissociation_enthalpy_kj_per_mol": 484}
{"substituent": "hydroxymethyl", "molecule": "CS(=O)(=O)c1ccnc(CO)c1", "product": "CS(=O)(=O)c1[c]cnc(CO)c1 + [H]", "bond_dissociation_enthalpy_kj_per_mol": 484}
{"substituent": "methylthio", "molecule": "CSc1cc(S(C)(=O)=O)ccn1", "product": "CSc1cc(S(C)(=O)=O)[c]cn1 + [H]", "bond_dissociation_enthalpy_kj_per_mol": 484}
{"substituent": "bromo", "molecule": "CS(=O)(=O)c1ccnc(Br)c1", "product": "CS(=O)(=O)c1[c]cnc(Br)c1 + [H]", "bond_dissociation_enthalpy_kj_per_mol": 484}
{"substituent": "mercapto", "molecule": "CS(=O)(=O)c1ccnc(S)c1", "product": "CS(=O)(=O)c1[c]cnc(S)c1 + [H]", "bond_dissociation_enthalpy_kj_per_mol": 484}
{"substituent": "methylsulfonyl", "molecule": "CS(=O)(=O)c1ccnc(S(C)(=O)=O)c1", "product": "CS(=O)(=O)c1[c]cnc(S(C)(=O)=O)c1 + [H]", "bond_dissociation_enthalpy_kj_per_mol": 485}
{"substituent": "carbamoyl", "molecule": "CS(=O)(=O)c1ccnc(C(N)=O)c1", "product": "CS(=O)(=O)c1[c]cnc(C(N)=O)c1 + [H]", "bond_dissociation_enthalpy_kj_per_mol": 485}
{"substituent": "chloro", "molecule": "CS(=O)(=O)c1ccnc(Cl)c1", "product": "CS(=O)(=O)c1[c]cnc(Cl)c1 + [H]", "bond_dissociation_enthalpy_kj_per_mol": 485}
{"substituent": "nitro", "molecule": "CS(=O)(=O)c1ccnc([N+](=O)[O-])c1", "product": "CS(=O)(=O)c1[c]cnc([N+](=O)[O-])c1 + [H]", "bond_dissociation_enthalpy_kj_per_mol": 486}
{"substituent": "carboxy", "molecule": "CS(=O)(=O)c1ccnc(C(=O)O)c1", "product": "CS(=O)(=O)c1[c]cnc(C(=O)O)c1 + [H]", "bond_dissociation_enthalpy_kj_per_mol": 486}
{"substituent": "dimethylamino", "molecule": "CN(C)c1cc(S(C)(=O)=O)ccn1", "product": "CN(C)c1cc(S(C)(=O)=O)[c]cn1 + [H]", "bond_dissociation_enthalpy_kj_per_mol": 486}
{"substituent": "amino", "molecule": "CS(=O)(=O)c1ccnc(N)c1", "product": "CS(=O)(=O)c1[c]cnc(N)c1 + [H]", "bond_dissociation_enthalpy_kj_per_mol": 486}
{"substituent": "acetoxy", "molecule": "CC(=O)Oc1cc(S(C)(=O)=O)ccn1", "product": "CC(=O)Oc1cc(S(C)(=O)=O)[c]cn1 + [H]", "bond_dissociation_enthalpy_kj_per_mol": 486}
{"substituent": "methoxy", "molecule": "COc1cc(S(C)(=O)=O)ccn1", "product": "COc1cc(S(C)(=O)=O)[c]cn1 + [H]", "bond_dissociation_enthalpy_kj_per_mol": 487}
{"substituent": "fluoro", "molecule": "CS(=O)(=O)c1ccnc(F)c1", "product": "CS(=O)(=O)c1[c]cnc(F)c1 + [H]", "bond_dissociation_enthalpy_kj_per_mol": 487}
{"substituent": "hydroxy", "molecule": "CS(=O)(=O)c1ccnc(O)c1", "product": "CS(=O)(=O)c1[c]cnc(O)c1 + [H]", "bond_dissociation_enthalpy_kj_per_mol": 487}
{"substituent": "acetamido", "molecule": "CC(=O)Nc1cc(S(C)(=O)=O)ccn1", "product": "CC(=O)Nc1cc(S(C)(=O)=O)[c]cn1 + [H]", "bond_dissociation_enthalpy_kj_per_mol": 487}

**Deprotonation enthalpy**

{"substituent": "nitro", "molecule": "CC(CO)C[N+](=O)[O-]", "product": "CC([CH-][N+](=O)[O-])CO", "deprotonation_enthalpy_kj_per_mol": 1449}
{"substituent": "formyl", "molecule": "CC(CO)CC=O", "product": "CC([CH-]C=O)CO", "deprotonation_enthalpy_kj_per_mol": 1469}
{"substituent": "acetyl", "molecule": "CC(=O)CC(C)CO", "product": "CC(=O)[CH-]C(C)CO", "deprotonation_enthalpy_kj_per_mol": 1482}
{"substituent": "methylsulfonyl", "molecule": "CC(CO)CS(C)(=O)=O", "product": "CC([CH-]S(C)(=O)=O)CO", "deprotonation_enthalpy_kj_per_mol": 1511}
{"substituent": "methoxycarbonyl", "molecule": "COC(=O)CC(C)CO", "product": "COC(=O)[CH-]C(C)CO", "deprotonation_enthalpy_kj_per_mol": 1511}
{"substituent": "carbamoyl", "molecule": "CC(CO)CC(N)=O", "product": "CC([CH-]C(N)=O)CO", "deprotonation_enthalpy_kj_per_mol": 1523}
{"substituent": "carboxy", "molecule": "CC(CO)CC(=O)O", "product": "CC([CH-]C(=O)O)CO", "deprotonation_enthalpy_kj_per_mol": 1525}
{"substituent": "cyano", "molecule": "CC(CO)CC#N", "product": "CC([CH-]C#N)CO", "deprotonation_enthalpy_kj_per_mol": 1544}